**Enthalpies of homolysis (calculated, gas phase, 298.15 K, ±0.019 eV)**

CC1(O)SCCCC1N:

bond: radicals formed | enthalpy of homolysis (eV)
- C-C: methyl radical, [CH3] + NC1CCCS[C]1O | 3.625
- C-N: CC1(O)[CH]CCCS1 + amino radical, [NH2] | 3.756
- C-H: CC1(O)SCCC[C]1N + hydrogen atom, [H] | 4.027
- C-O: C[C]1SCCCC1N + hydroxyl radical, [OH] | 4.043
- C-H: CC1(O)S[CH]CCC1N + hydrogen atom, [H] | 4.141
- C-H: CC1(O)SC[CH]CC1N + hydrogen atom, [H] | 4.250
- C-H: CC1(O)SCC[CH]C1N + hydrogen atom, [H] | 4.282
- N-H: CC1(O)SCCCC1[NH] + hydrogen atom, [H] | 4.392
- C-H: [CH2]C1(O)SCCCC1N + hydrogen atom, [H] | 4.404
- O-H: CC1([O])SCCCC1N + hydrogen atom, [H] | 4.470

NCCC1CCC1:

- C-C: [CH2]N + [CH2]C1CCC1 | 3.511
- C-N: amino radical, [NH2] + [CH2]CC1CCC1 | 3.698
- C-C: [CH2]CN + [CH]1CCC1 | 3.911
- C-H: N[CH]CC1CCC1 + hydrogen atom, [H] | 3.987
- C-H: NCC[C]1CCC1 + hydrogen atom, [H] | 4.241
- C-H: NC[CH]C1CCC1 + hydrogen atom, [H] | 4.270
- N-H: [NH]CCC1CCC1 + hydrogen atom, [H] | 4.301
- C-H: NCCC1C[CH]C1 + hydrogen atom, [H] | 4.335
- C-H: NCCC1[CH]CC1 + hydrogen atom, [H] | 4.354

O=CC=CC=CF:

- C-H: O=[C]C=CC=CF + hydrogen atom, [H] | 3.928
- C-C: formyl radical, [CH]=O + [CH]=CC=CF | 4.278
- C-H: O=CC=[C]C=CF + hydrogen atom, [H] | 4.505
- C-H: O=CC=C[C]=CF + hydrogen atom, [H] | 4.526
- C-H: O=C[C]=CC=CF + hydrogen atom, [H] | 4.918
- C-H: O=CC=CC=[C]F + hydrogen atom, [H] | 4.918
- C-C: [CH]=CC=O + [CH]=CF | 5.263
- C-F: [CH]=CC=CC=O + fluorine atom, [F] | 5.399

CSCC(=N)O:

- C-S: C[S] + [CH2]C(=N)O | 2.904
- C-S: methyl radical, [CH3] + N=C(O)C[S] | 3.235
- C-H: CS[CH]C(=N)O + hydrogen atom, [H] | 3.791
- C-C: [CH2]SC + N=[C]O | 3.821
- C-H: [CH2]SCC(=N)O + hydrogen atom, [H] | 4.110
- N-H: CSCC(=[N])O + hydrogen atom, [H] | 4.341
- O-H: CSCC(=N)[O] + hydrogen atom, [H] | 4.490
- C-O: CSC[C]=N + hydroxyl radical, [OH] | 4.717

CCC(C)N:

- C-C: ethyl radical, [CH2]C + C[CH]N | 3.552
- C-C: CC[CH]N + methyl radical, [CH3] | 3.619
- C-N: C[CH]CC + amino radical, [NH2] | 3.725
- C-C: methyl radical, [CH3] + [CH2]C(C)N | 3.901
- C-H: CC[C](C)N + hydrogen atom, [H] | 3.960
- C-H: C[CH]C(C)N + hydrogen atom, [H] | 4.300
- N-H: CCC(C)[NH] + hydrogen atom, [H] | 4.349
- C-H: [CH2]CC(C)N + hydrogen atom, [H] | 4.370
- C-H: [CH2]C(N)CC + hydrogen atom, [H] | 4.424

NC(CCO)C[N+](=O)[O-]:

- C-N: [CH2]C(N)CCO + O=[N+][O-] | 2.607
- C-C: N[CH]C[N+](=O)[O-] + [CH2]CO | 3.490
- C-C: N[CH]CCO + [CH2][N+](=O)[O-] | 3.619
- C-N: amino radical, [NH2] + O=[N+]([O-])C[CH]CCO | 3.699
- C-C: [CH2]C(N)C[N+](=O)[O-] + [CH2]O | 3.821
- C-H: N[C](CCO)C[N+](=O)[O-] + hydrogen atom, [H] | 3.840
- C-H: NC(C[CH]O)C[N+](=O)[O-] + hydrogen atom, [H] | 3.924
- C-O: [CH2]CC(N)C[N+](=O)[O-] + hydroxyl radical, [OH] | 4.102
- C-H: NC([CH][N+](=O)[O-])CCO + hydrogen atom, [H] | 4.177
- C-H: NC([CH]CO)C[N+](=O)[O-] + hydrogen atom, [H] | 4.327
- N-H: [NH]C(CCO)C[N+](=O)[O-] + hydrogen atom, [H] | 4.366
- O-H: NC(CC[O])C[N+](=O)[O-] + hydrogen atom, [H] | 4.534